# Computed reaction enthalpies from bond strengths (gas phase, 298.15 K, bond dissociation enthalpies in kJ/mol, machine-learned potential, ±1.9 kJ/mol)

Fc1ccoc1 + Br (hydrogen bromide) -> Fc1cocc1Br + [H][H] (hydrogen)
Broken: C-H in Fc1ccoc1 508.4, Br-H in Br (hydrogen bromide) 364.7
Formed: C-Br in Fc1cocc1Br 361.3, H-H in [H][H] (hydrogen) 435.4
ΔH = 873.1 - 796.7 = 76.4 kJ/mol

NCCC(N)C(N)=O + C (methane) -> CC(CCN)C(N)=O + N (ammonia)
Broken: C-N in NCCC(N)C(N)=O 350.0, C-H in C (methane) 438.0
Formed: C-C in CC(CCN)C(N)=O 357.2, N-H in N (ammonia) 448.6
ΔH = 788.0 - 805.8 = -17.8 kJ/mol